Calculated enthalpies of isomers (gas phase, 298.15 K)

C7H17N3O2 (±0.01 eV)

isomer	ΔH relative to the lowest isomer listed (eV)
CN(C)[C@]1(N)OCCC[C@H]1NO	0.054
CN(C)[C@]1(N)OCCC[C@@H]1NO	0.000

C11H10F2N4O3 (±0.04 eV)

isomer	ΔH relative to the lowest isomer listed (eV)
NNc1cccc2ccn(C(=O)[C@H](C(F)F)[N+](=O)[O-])c12	1.218
C=Cc1nonc1OC(=O)c1c[nH]c([C@H](C)C(F)F)n1	0.000

C13H20N4O2S (±0.013 eV)

isomer	ΔH relative to the lowest isomer listed (eV)
CN[C@H]1OCC[C@H](NCc2ncccc2NC(C)=O)S1	0.006
CN[C@H]1OCC[C@@H](NCc2ncccc2NC(C)=O)S1	0.000

C14H18 (±0.03 eV)

isomer	ΔH relative to the lowest isomer listed (eV)
c1ccc(C[C@H]2C[C@@H]2C2CCC2)cc1	0.117
Cc1ccc([C@H]2C[C@@H]2C2CCC2)cc1	0.000

C4H9FN2 (±0.014 eV)

isomer	ΔH relative to the lowest isomer listed (eV)
NC[N@]1C[C@H]1CF	0.136
NC[C@H]1N[C@@H]1CF	0.000

C11H15F3N4OS (±0.04 eV)

isomer	ΔH relative to the lowest isomer listed (eV)
CN(C)c1cc2c(nn1)[C@H](N)CSC[C@H]2OC(F)(F)F	0.753
CC(=O)N1[C@@H](C)c2n[nH]cc2C[C@](N)(C(F)F)S[C@H]1F	0.000

C11H23NO2S3 (±0.012 eV)

isomer	ΔH relative to the lowest isomer listed (eV)
CSC[C@H]1SC[C@H](S(N)(=O)=O)C[C@H]1C(C)(C)C	0.158
CSC[C@H]1SC[C@H](S(N)(=O)=O)C[C@@H]1C(C)(C)C	0.058
CSC[C@H]1SC[C@@H](S(N)(=O)=O)C[C@@H]1C(C)(C)C	0.018
CSC[C@H]1SC[C@@H](S(N)(=O)=O)C[C@H]1C(C)(C)C	0.000

C8H15FN2 (±0.009 eV)

isomer	ΔH relative to the lowest isomer listed (eV)
C=C(N)[C@@]1(F)CC[C@@H](N)CC1	0.057
C=C(N)[C@@]1(F)CC[C@H](N)CC1	0.000